Electron affinities of radicals, calculated (gas phase, 298.15 K, machine-learned potential, ±0.5 kcal/mol):

radical               anion                  electron affinity (kcal/mol)
[CH2]S(=O)(=O)OC=CCS  [CH2-]S(=O)(=O)OC=CCS  65.9
CS(=O)(=O)OC=CC[S]    CS(=O)(=O)OC=CC[S-]    64.2
[CH2]S(=O)CC=CCl      [CH2-]S(=O)CC=CCl      45.3
CS(=O)[CH]C=CCl       CS(=O)[CH-]C=CCl       43.9